Calculated isomers (gas phase, 298.15 K):

C11H15NO2 (±0.01 eV)

isomer	enthalpy above the lowest of these (eV)
CC(C)(C)[C@H]1C(=O)N[C@@H]1c1ccco1	0.000
CC(C)(C)[C@H]1C(=O)N[C@H]1c1ccco1	0.115

C11H7N3O4 (±0.03 eV)

isomer	enthalpy above the lowest of these (eV)
N#C[C@H]1C(=O)NC(=O)[C@@H]1c1ccc([N+](=O)[O-])cc1	2.532
O=C(O)c1ccnc(-c2ccc([N+](=O)[O-])cc2)n1	2.392
O=C(O)c1nccc(-c2ccc([N+](=O)[O-])cc2)n1	2.577
O=C(O)c1ccnc(C(=O)Oc2ccncn2)c1	0.000

C8H11N (±0.008 eV)

isomer	enthalpy above the lowest of these (eV)
N#CC/C=C/CC1CC1	0.000
N#CC/C=C\CC1CC1	0.089

C7H12BNO3 (±0.01 eV)

isomer	enthalpy above the lowest of these (eV)
C#CCC/N=C(\CB(O)O)OC	0.000
C#CCC/N=C(/CB(O)O)OC	0.035

C14H12N2 (±0.03 eV)

isomer	enthalpy above the lowest of these (eV)
Cc1ccc(-c2cccnc2CC#N)cc1	0.520
N#CCCc1cccc(-c2ccncc2)c1	0.565
Nc1ccc(-c2c[nH]c3ccccc23)cc1	0.000
N#CCNc1cccc(-c2ccccc2)c1	0.762
N#CCc1cccc(Cc2ccncc2)c1	0.728
N#CC[C@H](c1ccccc1)c1ccncc1	0.793
N#C[C@H](Cc1ccncc1)c1ccccc1	0.748
N#Cc1ccc(Cc2cccc(N)c2)cc1	0.368
N#C[C@H](c1ccccc1)c1ccc(N)cc1	0.524
CCc1ncccc1-c1ccc(C#N)cc1	0.534
C=CCc1ccc(-c2ccc(C#N)cc2)[nH]1	1.157
N#Cc1cccc(NCc2ccccc2)c1	0.707

C11H11F3O2Si (±0.012 eV)

isomer	enthalpy above the lowest of these (eV)
O=C1OC[C@H](c2ccc(C(F)(F)F)cc2)[C@@H]1[SiH3]	0.005
O=C1OC[C@H](c2ccc(C(F)(F)F)cc2)[C@H]1[SiH3]	0.000